## Calculated conformers (isolated molecules, atoms numbered as in the SMILES, hydrogens last, ±0.4 kJ/mol)

### COCC(Cc1ccc(F)cc1)(OC)OC

| conformer | shape | ΔE (kJ/mol) |
| --- | --- | --- |
| 1 | C1-O2-C3-C4 173°; O2-C3-C4-C5 -59°; C3-C4-C5-C6 -50°; C4-C5-C6-C7 103°; C3-C4-O13-C14 51° | 0.00 |
| 2 | C1-O2-C3-C4 -176°; O2-C3-C4-C5 51°; C3-C4-C5-C6 51°; C4-C5-C6-C7 77°; C3-C4-O13-C14 176° | 3.10 |
| 3 | C1-O2-C3-C4 91°; O2-C3-C4-C5 50°; C3-C4-C5-C6 56°; C4-C5-C6-C7 84°; C3-C4-O13-C14 56° | 4.84 |
| 4 | C1-O2-C3-C4 178°; O2-C3-C4-C5 -66°; C3-C4-C5-C6 175°; C4-C5-C6-C7 115°; C3-C4-O13-C14 52° | 10.10 |

### C1CSCC[C@@H]2NCC[C@H]2C1

| conformer | shape | ΔE (kJ/mol) |
| --- | --- | --- |
| 1 | differs in other angles | 0.00 |
| 2 | differs in other angles | 1.82 |
| 3 | differs in other angles | 1.86 |
| 4 | differs in other angles | 7.27 |
| 5 | differs in other angles | 10.67 |

### C=C(C)/C=C\C(=O)CN(C)C

| conformer | shape | ΔE (kJ/mol) |
| --- | --- | --- |
| 1 | C1-C2-C4-C5 -173°; C4-C5-C6-O7 36°; C5-C6-C8-N9 37°; C6-C8-N9-C10 69° | 0.00 |
| 2 | C1-C2-C4-C5 58°; C4-C5-C6-O7 -153°; C5-C6-C8-N9 36°; C6-C8-N9-C10 -168° | 0.79 |
| 3 | C1-C2-C4-C5 172°; C4-C5-C6-O7 -40°; C5-C6-C8-N9 177°; C6-C8-N9-C10 70° | 6.50 |
| 4 | C1-C2-C4-C5 87°; C4-C5-C6-O7 26°; C5-C6-C8-N9 43°; C6-C8-N9-C10 68° | 6.57 |